Bonds broken and formed (calculated, isolated molecules, 298.15 K, bond dissociation enthalpies in kJ/mol, from a machine-learned potential, ±2 kJ/mol)

CCC1CCCCC1C(N)=O + ClCl → Cl + NC(=O)C1CCCCC1CCCl: ΔH -120.3 kJ/mol
  broken: H-C in CCC1CCCCC1C(N)=O 423.1, Cl-Cl in ClCl 242.0
  formed: H-Cl in Cl 431.1, C-Cl in NC(=O)C1CCCCC1CCCl 354.3